## Tautomers (computed, gas phase, 298.15 K, ±0.4 to 1 kcal/mol)

{"tautomer_a": "CC(=O)CC=C=CCN", "tautomer_b": "C=C(O)CC=C=CCN", "delta_h_a_to_b_kcal_per_mol": 11.7, "delta_g_a_to_b_kcal_per_mol": 12.4}
{"tautomer_a": "CC(=O)CC=C=CCN", "tautomer_b": "CC(O)=CC=C=CCN", "delta_h_a_to_b_kcal_per_mol": 4.6, "delta_g_a_to_b_kcal_per_mol": 6.0}
{"tautomer_a": "CC(=O)CC=C=CCN", "tautomer_b": "CC(=O)C=CC=CCN", "delta_h_a_to_b_kcal_per_mol": -17.1, "delta_g_a_to_b_kcal_per_mol": -16.3}
{"tautomer_a": "CC(=O)CC=C=CCN", "tautomer_b": "C=C(O)C=CC=CCN", "delta_h_a_to_b_kcal_per_mol": -5.4, "delta_g_a_to_b_kcal_per_mol": -4.1}
{"tautomer_a": "O=C(O)c1ccc2nc(Br)[nH]c2c1", "tautomer_b": "O=C(O)C1C=CC2=NC(Br)=NC2=C1", "delta_h_a_to_b_kcal_per_mol": 36.2, "delta_g_a_to_b_kcal_per_mol": 35.9}
{"tautomer_a": "O=C(O)c1ccc2nc(Br)[nH]c2c1", "tautomer_b": "OC(O)=c1ccc2c(c1)N=C(Br)N=2", "delta_h_a_to_b_kcal_per_mol": 39.4, "delta_g_a_to_b_kcal_per_mol": 39.3}
{"tautomer_a": "O=C(O)c1ccc2nc(Br)[nH]c2c1", "tautomer_b": "O=C(O)c1ccc2[nH]c(Br)nc2c1", "delta_h_a_to_b_kcal_per_mol": 0.1, "delta_g_a_to_b_kcal_per_mol": 0.1}
{"tautomer_a": "CC(=O)NCS(C)=O", "tautomer_b": "C=C(O)NCS(C)=O", "delta_h_a_to_b_kcal_per_mol": 23.4, "delta_g_a_to_b_kcal_per_mol": 25.2}
{"tautomer_a": "CC(=O)NCS(C)=O", "tautomer_b": "CC(O)=NCS(C)=O", "delta_h_a_to_b_kcal_per_mol": 8.8, "delta_g_a_to_b_kcal_per_mol": 10.2}
{"tautomer_a": "O=CC1CC(F)OC1=O", "tautomer_b": "O=C1OC(F)CC1=CO", "delta_h_a_to_b_kcal_per_mol": -0.7, "delta_g_a_to_b_kcal_per_mol": 0.1}
{"tautomer_a": "O=CC1CC(F)OC1=O", "tautomer_b": "O=CC1=C(O)OC(F)C1", "delta_h_a_to_b_kcal_per_mol": 8.6, "delta_g_a_to_b_kcal_per_mol": 9.5}
{"tautomer_a": "COc1cncc(Cc2cc(O)cc3cccc(S(C)(=O)=O)c23)c1", "tautomer_b": "COc1cncc(C=C2CC(O)=Cc3cccc(S(C)(=O)=O)c32)c1", "delta_h_a_to_b_kcal_per_mol": 11.6, "delta_g_a_to_b_kcal_per_mol": 10.9}
{"tautomer_a": "COc1cncc(Cc2cc(O)cc3cccc(S(C)(=O)=O)c23)c1", "tautomer_b": "COc1cncc(CC2=CC(=O)Cc3cccc(S(C)(=O)=O)c32)c1", "delta_h_a_to_b_kcal_per_mol": 10.3, "delta_g_a_to_b_kcal_per_mol": 9.6}
{"tautomer_a": "COc1cncc(Cc2cc(O)cc3cccc(S(C)(=O)=O)c23)c1", "tautomer_b": "COc1cncc(CC2=c3c(S(C)(=O)=O)cccc3=CC(=O)C2)c1", "delta_h_a_to_b_kcal_per_mol": 26.8, "delta_g_a_to_b_kcal_per_mol": 26.1}
{"tautomer_a": "COc1cncc(Cc2cc(O)cc3cccc(S(C)(=O)=O)c23)c1", "tautomer_b": "COc1cncc(C=C2CC(=O)Cc3cccc(S(C)(=O)=O)c32)c1", "delta_h_a_to_b_kcal_per_mol": 5.1, "delta_g_a_to_b_kcal_per_mol": 4.2}
{"tautomer_a": "CS(=O)(=O)OCC(=O)NCCN", "tautomer_b": "CS(=O)(=O)OC=C(O)NCCN", "delta_h_a_to_b_kcal_per_mol": 23.1, "delta_g_a_to_b_kcal_per_mol": 22.9}
{"tautomer_a": "CS(=O)(=O)OCC(=O)NCCN", "tautomer_b": "CS(=O)(=O)OCC(O)=NCCN", "delta_h_a_to_b_kcal_per_mol": 11.2, "delta_g_a_to_b_kcal_per_mol": 11.8}